Conformers of [SiH3]C/N=C/C1CCC1 (calculated, gas phase, atoms numbered as in the SMILES, hydrogens last, machine-learned potential, ±0.1 kcal/mol)

| conformer | shape | relative energy (kcal/mol) |
| --- | --- | --- |
| 1 | Si1-C2-N3-C4 -110°; N3-C4-C5-C6 130° | 0.00 |
| 2 | Si1-C2-N3-C4 110°; N3-C4-C5-C6 3° | 0.10 |
| 3 | Si1-C2-N3-C4 113°; N3-C4-C5-C6 -109° | 0.17 |
| 4 | Si1-C2-N3-C4 112°; N3-C4-C5-C6 -105° | 0.49 |
| 5 | Si1-C2-N3-C4 -110°; N3-C4-C5-C6 -130° | 0.99 |